Relaxed molecules: calculated positions (Å); atoms in the order of the SMILES, hydrogens last

# F[C@H](Cc1cccs1)c1ccncc1

Aromatic bonds: C4:C5, C4:S8, C5:C6, C6:C7, C7:S8, C9:C10, C9:C14, C10:C11, C11:N12, N12:C13, C13:C14

atom	x (Å)	y (Å)	z (Å)
F1	2.500	0.822	-1.711
C2	1.257	0.850	-1.092
C3	1.488	1.242	0.368
C4	0.211	1.395	1.128
C5	-0.360	0.513	2.001
C6	-1.633	0.939	2.473
C7	-2.009	2.139	1.943
S8	-0.818	2.754	0.878
C9	0.593	-0.487	-1.236
C10	-0.793	-0.598	-1.222
C11	-1.365	-1.861	-1.299
N12	-0.660	-2.992	-1.394
C13	0.670	-2.871	-1.413
C14	1.339	-1.655	-1.335
H15	0.665	1.618	-1.594
H16	2.065	2.167	0.373
H17	2.093	0.466	0.839
H18	0.113	-0.415	2.284
H19	-2.236	0.383	3.174
H20	-2.909	2.699	2.132
H21	-1.421	0.280	-1.147
H22	-2.441	-1.972	-1.288
H23	1.229	-3.793	-1.498
H24	2.419	-1.622	-1.365

# C=C[C@H](CC#N)c1ccccc1

Double bond: C1=C2
Triple bond: C5#N6
Aromatic bonds: C7:C8, C7:C12, C8:C9, C9:C10, C10:C11, C11:C12

atom	x (Å)	y (Å)	z (Å)
C1	-0.037	1.894	-2.556
C2	0.357	0.731	-2.039
C3	-0.432	-0.156	-1.117
C4	-1.845	0.389	-0.858
C5	-2.652	-0.557	-0.088
N6	-3.278	-1.327	0.503
C7	0.307	-0.387	0.187
C8	0.357	-1.659	0.753
C9	1.000	-1.866	1.969
C10	1.595	-0.801	2.633
C11	1.547	0.473	2.075
C12	0.906	0.678	0.860
H13	0.618	2.454	-3.207
H14	-1.008	2.323	-2.357
H15	1.350	0.363	-2.272
H16	-0.539	-1.128	-1.606
H17	-2.357	0.580	-1.801
H18	-1.790	1.328	-0.307
H19	-0.116	-2.488	0.245
H20	1.029	-2.858	2.396
H21	2.096	-0.961	3.577
H22	2.012	1.305	2.586
H23	0.880	1.669	0.424

# C=CC[C@H](C=C)C[C@@H](C=C)CF

Double bonds: C1=C2, C5=C6, C9=C10

atom	x (Å)	y (Å)	z (Å)
C1	1.850	0.964	-2.870
C2	1.936	1.132	-1.551
C3	2.132	0.029	-0.560
C4	0.947	-0.117	0.411
C5	1.301	-1.074	1.508
C6	1.317	-0.776	2.807
C7	-0.307	-0.595	-0.330
C8	-1.586	-0.487	0.494
C9	-2.105	0.914	0.666
C10	-1.658	2.007	0.047
C11	-2.659	-1.354	-0.143
F12	-3.814	-1.341	0.627
H13	1.930	-0.021	-3.313
H14	1.704	1.799	-3.538
H15	1.852	2.134	-1.141
H16	2.287	-0.917	-1.085
H17	3.032	0.225	0.028
H18	0.744	0.860	0.861
H19	1.561	-2.081	1.191
H20	1.062	0.215	3.156
H21	1.586	-1.513	3.550
H22	-0.150	-1.643	-0.612
H23	-0.418	-0.040	-1.264
H24	-1.398	-0.903	1.489
H25	-2.944	1.009	1.345
H26	-0.828	1.984	-0.646
H27	-2.124	2.965	0.222
H28	-2.327	-2.389	-0.215
H29	-2.920	-0.984	-1.135

# C[S@](=O)[C@H](N)COc1ccccc1

Double bond: S2=O3
Aromatic bonds: C8:C9, C8:C13, C9:C10, C10:C11, C11:C12, C12:C13

atom	x (Å)	y (Å)	z (Å)
C1	2.155	1.872	-0.457
S2	2.520	1.686	1.286
O3	4.000	1.550	1.378
C4	1.939	-0.058	1.577
N5	2.712	-1.033	0.875
C6	0.453	-0.246	1.384
O7	0.193	-0.308	-0.007
C8	-1.107	-0.450	-0.400
C9	-2.183	-0.546	0.476
C10	-3.470	-0.676	-0.044
C11	-3.687	-0.709	-1.412
C12	-2.598	-0.617	-2.279
C13	-1.314	-0.489	-1.779
H14	2.643	2.798	-0.753
H15	2.581	1.037	-1.010
H16	1.080	1.935	-0.610
H17	2.148	-0.139	2.647
H18	3.694	-0.788	0.929
H19	2.435	-1.077	-0.097
H20	0.148	-1.181	1.860
H21	-0.096	0.583	1.842
H22	-2.040	-0.524	1.545
H23	-4.306	-0.750	0.638
H24	-4.689	-0.807	-1.804
H25	-2.752	-0.644	-3.348
H26	-0.458	-0.417	-2.435

# O=C[C@H](F)/C=C/c1ccco1

Double bonds: O1=C2, C5=C6
Aromatic bonds: C7:C8, C7:O11, C8:C9, C9:C10, C10:O11

atom	x (Å)	y (Å)	z (Å)
O1	3.890	1.283	-0.320
C2	3.137	0.888	-1.172
C3	2.383	-0.425	-1.054
F4	1.980	-0.797	-2.322
C5	1.209	-0.242	-0.150
C6	-0.057	-0.360	-0.564
C7	-1.208	-0.178	0.283
C8	-2.544	-0.288	0.033
C9	-3.212	0.005	1.262
C10	-2.234	0.270	2.162
O11	-1.007	0.165	1.587
H12	2.918	1.462	-2.089
H13	3.064	-1.188	-0.673
H14	1.443	0.017	0.874
H15	-0.265	-0.620	-1.593
H16	-2.988	-0.548	-0.912
H17	-4.270	0.017	1.449
H18	-2.242	0.540	3.202

# F[SiH2]Cc1ccccc1

Aromatic bonds: C4:C5, C4:C9, C5:C6, C6:C7, C7:C8, C8:C9

atom	x (Å)	y (Å)	z (Å)
F1	2.640	3.078	0.726
Si2	1.831	1.710	0.846
C3	0.587	1.577	-0.531
C4	-0.146	0.271	-0.386
C5	0.343	-0.891	-0.984
C6	-0.310	-2.107	-0.815
C7	-1.460	-2.181	-0.037
C8	-1.950	-1.032	0.573
C9	-1.295	0.183	0.402
H10	1.148	1.703	2.150
H11	2.798	0.603	0.765
H12	1.101	1.632	-1.492
H13	-0.106	2.419	-0.480
H14	1.235	-0.841	-1.594
H15	0.079	-2.995	-1.292
H16	-1.970	-3.125	0.093
H17	-2.842	-1.078	1.179
H18	-1.683	1.074	0.879